## Electron affinities of radicals, computed (isolated molecules, 298.15 K, from a machine-learned potential, ±0.5 kcal/mol)

| radical | anion | electron affinity (kcal/mol) |
| --- | --- | --- |
| c1nsc2c1C[N]CC2 | c1nsc2c1C[N-]CC2 | 30.2 |
| COCN=CC[O] | COCN=CC[O-] | 52.9 |